Distorted molecules: calculated positions (bohr) and forces (hartree/bohr, ±0.00018); atoms in the order of the SMILES, hydrogens last

**O=C(Cc1cccs1)C(=O)CC1CC1**

Energy above the relaxed shape: 0.2566 hartree

atom x y z Fx Fy Fz
O1 0.589 4.583 2.612 0.0030 0.0080 -0.0184
C2 0.445 3.865 0.403 -0.0274 -0.0275 0.0967
C3 2.718 3.422 -1.099 0.0062 0.2132 -0.0720
C4 3.448 1.070 -1.661 0.0135 -0.1115 -0.0457
C5 4.589 -0.427 0.035 0.0156 -0.0203 0.0384
C6 4.869 -3.005 -0.586 -0.1088 0.1448 -0.2111
C7 4.042 -3.473 -3.262 -0.0024 -0.0065 0.0625
S8 2.626 -0.577 -4.479 0.0255 -0.0322 0.0335
C9 -2.320 2.971 -0.633 0.1691 0.0416 0.1605
O10 -2.165 3.378 -2.655 -0.0482 0.0323 -0.2921
C11 -3.946 2.031 1.007 -0.0941 -0.0753 0.1146
C12 -2.744 -0.599 1.922 -0.0550 0.1079 0.0707
C13 -2.629 -2.504 0.358 -0.0172 -0.1224 -0.1953
C14 -4.403 -3.045 2.337 -0.0467 0.0364 0.0236
H15 2.196 4.716 -3.200 0.0122 -0.0399 0.0544
H16 4.405 4.841 -0.497 -0.0395 -0.0380 -0.0004
H17 5.166 0.329 1.915 -0.0056 -0.0060 -0.0180
H18 5.598 -4.183 0.394 0.0914 -0.1529 0.1231
H19 3.841 -5.573 -4.016 0.0036 0.0568 0.0073
H20 -4.199 3.217 2.793 0.0016 -0.0128 -0.0302
H21 -5.694 1.631 -0.027 -0.0050 0.0003 0.0109
H22 -1.326 -0.448 3.201 0.0398 0.0142 0.0383
H23 -3.496 -2.222 -1.798 0.0165 -0.0056 0.0575
H24 -1.234 -3.873 0.052 0.0348 -0.0058 0.0037
H25 -4.322 -4.207 4.034 0.0199 0.0023 -0.0089
H26 -6.358 -2.645 1.924 -0.0029 -0.0011 -0.0035

**N#CC[SiH2]CF**

Energy above the relaxed shape: 0.0266 hartree

atom x y z Fx Fy Fz
N1 -0.193 1.534 -5.275 0.0186 0.0082 -0.0327
C2 -1.111 1.313 -3.336 -0.0356 -0.0248 0.0602
C3 -2.370 0.643 -0.859 0.0229 0.0405 0.0149
Si4 -0.351 -1.734 1.191 0.0198 0.0762 -0.0620
C5 2.765 0.055 1.476 0.0244 -0.0241 -0.0063
F6 2.321 2.331 2.682 -0.0004 0.0057 0.0023
H7 -2.673 2.568 0.223 0.0077 -0.0397 -0.0181
H8 -4.217 -0.147 -1.140 -0.0092 -0.0020 -0.0088
H9 -1.562 -2.057 3.404 -0.0256 -0.0107 0.0531
H10 -0.049 -3.822 -0.346 0.0051 -0.0369 -0.0176
H11 4.066 -1.112 2.669 -0.0061 0.0122 -0.0055
H12 3.868 0.416 -0.342 -0.0214 -0.0045 0.0205

**COC(CCl)(OC)S(C)(=O)=O**

Energy above the relaxed shape: 0.0540 hartree

atom x y z Fx Fy Fz
C1 -0.253 -4.171 -0.219 -0.0210 -0.0664 -0.0257
O2 0.736 -1.812 -0.687 -0.0088 0.0406 0.0059
C3 -0.684 0.220 0.352 -0.0256 -0.0184 0.0201
C4 -3.528 0.365 -0.451 0.1026 -0.0113 -0.0738
Cl5 -3.867 0.038 -3.807 -0.0022 -0.0009 0.0059
O6 -0.992 0.110 3.104 0.0199 -0.0145 -0.0511
C7 1.342 -0.510 4.407 -0.0247 0.0294 0.0420
S8 0.992 3.048 -0.507 -0.0523 0.0413 -0.0534
C9 2.191 2.635 -3.552 -0.0382 -0.0815 -0.0261
O10 -0.838 5.086 -0.643 0.0089 -0.0215 0.0051
O11 3.065 3.288 1.050 0.0629 0.0046 0.0572
H12 -2.126 -4.646 -1.314 0.0325 0.0160 0.0195
H13 1.154 -5.654 -0.956 -0.0182 0.0262 0.0120
H14 -0.561 -4.544 1.786 -0.0003 0.0026 -0.0002
H15 -4.300 1.980 0.028 -0.0357 0.0797 0.0273
H16 -4.224 -1.126 0.367 -0.0509 -0.0807 0.0420
H17 1.981 1.373 4.978 0.0121 -0.0110 0.0038
H18 0.711 -1.530 6.157 0.0098 0.0036 -0.0205
H19 2.783 -1.455 3.343 -0.0009 -0.0073 -0.0082
H20 0.510 2.312 -4.859 0.0217 0.0010 0.0177
H21 3.059 4.237 -4.219 0.0244 0.0413 -0.0036
H22 3.451 0.890 -3.657 -0.0162 0.0271 0.0041

**CP(C)[C@@H]1N[C@@H]1S(C)(=O)=O**

Energy above the relaxed shape: 0.0386 hartree

atom x y z Fx Fy Fz
C1 3.292 1.147 4.040 0.0363 -0.0084 -0.0121
P2 1.460 1.513 1.095 -0.0017 0.0428 0.0092
C3 -1.002 4.005 2.259 0.1175 0.0151 -0.0381
C4 -0.536 -1.170 1.321 -0.0131 -0.0367 0.0498
N5 0.458 -3.576 0.049 -0.0104 0.0111 0.0010
C6 -1.925 -2.439 -0.689 -0.0143 0.0166 -0.0135
S7 -2.240 -0.907 -3.684 0.0068 -0.0531 -0.0593
C8 0.832 -1.149 -5.085 -0.0360 -0.0441 -0.0008
O9 -3.824 -2.552 -5.237 0.0098 0.0108 0.0228
O10 -2.963 1.658 -3.514 -0.0036 0.0256 0.0184
H11 4.447 2.855 4.388 -0.0087 -0.0049 -0.0053
H12 2.293 0.754 5.742 -0.0162 -0.0025 0.0116
H13 4.739 -0.401 3.830 -0.0155 0.0127 -0.0020
H14 -2.240 4.088 0.828 -0.0476 0.0105 -0.0532
H15 0.087 5.819 2.499 -0.0160 -0.0192 -0.0002
H16 -1.792 3.355 3.810 -0.0371 -0.0261 0.0804
H17 -1.362 -1.478 3.291 0.0098 0.0022 -0.0274
H18 -0.032 -5.091 1.116 0.0049 -0.0014 0.0023
H19 -3.736 -3.357 -0.363 0.0041 -0.0007 0.0051
H20 1.330 -3.160 -5.194 -0.0011 0.0072 0.0065
H21 0.618 -0.522 -6.960 -0.0058 0.0142 -0.0216
H22 2.083 -0.110 -4.057 0.0380 0.0281 0.0262

**Cc1ccc(/C=C/[C@@H]2C[C@@H]2C2CC2)cc1**

Energy above the relaxed shape: 0.0090 hartree

atom x y z Fx Fy Fz
C1 3.349 -8.503 -5.541 -0.0967 -0.0135 0.0628
C2 2.407 -5.976 -4.468 0.0144 -0.0065 -0.0111
C3 0.302 -5.751 -2.887 0.0011 -0.0053 -0.0018
C4 -0.466 -3.422 -1.972 0.0002 0.0002 0.0000
C5 0.840 -1.211 -2.612 0.0005 0.0006 -0.0003
C6 0.084 1.304 -1.721 0.0001 -0.0007 -0.0003
C7 -2.126 1.900 -0.647 -0.0002 0.0001 0.0003
C8 -2.833 4.434 0.294 -0.0001 0.0001 0.0000
C9 -0.891 6.407 0.937 -0.0001 -0.0003 0.0001
C10 -2.354 5.156 3.027 0.0002 0.0000 -0.0001
C11 -1.057 3.372 4.770 0.0004 -0.0003 -0.0004
C12 -0.694 4.112 7.486 -0.0002 0.0003 0.0001
C13 -2.559 2.073 6.799 -0.0002 0.0005 -0.0001
C14 2.957 -1.444 -4.167 -0.0002 0.0000 0.0001
C15 3.721 -3.787 -5.085 -0.0006 0.0031 0.0009
H16 4.924 -8.364 -6.575 0.0589 0.0062 -0.0384
H17 3.574 -9.827 -3.904 0.0053 0.0091 -0.0152
H18 1.744 -9.348 -6.634 0.0172 0.0060 0.0028
H19 -0.740 -7.431 -2.357 -0.0001 0.0000 0.0001
H20 -2.081 -3.324 -0.722 0.0002 -0.0003 -0.0003
H21 1.463 2.792 -2.018 0.0001 0.0001 0.0000
H22 -3.553 0.446 -0.414 -0.0001 0.0000 -0.0001
H23 -4.599 5.144 -0.458 0.0000 0.0000 0.0000
H24 1.076 5.884 0.771 -0.0001 0.0001 0.0000
H25 -1.307 8.348 0.471 0.0001 0.0002 -0.0001
H26 -3.824 6.276 3.908 -0.0001 0.0000 0.0001
H27 0.444 2.275 3.920 -0.0004 0.0002 0.0002
H28 -1.443 5.920 8.069 0.0001 -0.0003 0.0000
H29 1.032 3.556 8.418 0.0001 0.0000 0.0001
H30 -4.545 2.529 6.928 0.0001 0.0000 0.0000
H31 -2.085 0.147 7.267 0.0000 -0.0005 0.0001
H32 4.011 0.233 -4.674 0.0001 0.0005 -0.0001
H33 5.365 -3.908 -6.298 -0.0003 0.0003 0.0004

**CC(=O)C[C@@H]1CNC1=O**

Energy above the relaxed shape: 0.0109 hartree

atom x y z Fx Fy Fz
C1 -5.247 -0.534 1.811 0.0076 0.0201 -0.0468
C2 -3.018 0.261 0.107 -0.0188 0.0042 -0.0101
O3 -3.295 1.063 -2.048 0.0008 -0.0087 0.0214
C4 -0.452 0.024 1.295 0.0024 0.0117 -0.0327
C5 1.566 1.163 -0.382 0.0108 -0.0338 0.0056
C6 2.273 -0.312 -2.790 0.0231 -0.0151 0.0182
N7 4.854 -0.640 -1.631 -0.0331 0.0177 0.0019
C8 4.300 0.719 0.499 0.0202 -0.0141 0.0246
O9 5.545 1.123 2.414 -0.0203 0.0005 -0.0271
H10 -6.980 -0.482 0.704 0.0015 -0.0027 0.0011
H11 -5.382 0.826 3.267 -0.0012 0.0120 0.0207
H12 -4.880 -2.344 2.526 0.0024 -0.0253 0.0142
H13 -0.115 -1.922 1.664 0.0056 -0.0200 0.0028
H14 -0.455 0.936 3.054 -0.0011 0.0139 0.0286
H15 1.265 3.046 -0.809 -0.0120 0.0392 -0.0043
H16 1.325 -2.110 -3.077 -0.0029 0.0007 0.0009
H17 2.322 0.763 -4.488 -0.0021 0.0082 -0.0124
H18 6.408 -1.515 -2.163 0.0169 -0.0087 -0.0063